Calculated positions (Å) and forces (eV/Å, ±0.009), a distorted molecule. Atoms in the order of the SMILES, hydrogens last

## CSC1=CCC[C@@H]1c1ccccc1

Energy above the relaxed shape: 0.16 eV

atom x y z Fx Fy Fz
C1 0.12 3.17 0.28 -1.04 1.99 0.97
S2 -1.17 2.44 -0.74 -0.01 0.06 0.03
C3 -0.34 1.05 -1.40 0.03 0.01 0.00
C4 -0.68 0.44 -2.55 -0.01 0.01 0.01
C5 0.06 -0.85 -2.74 0.00 -0.02 0.02
C6 1.20 -0.74 -1.71 -0.01 0.01 0.00
C7 0.71 0.26 -0.63 -0.02 -0.01 -0.03
C8 0.15 -0.41 0.60 0.03 0.01 0.03
C9 -1.14 -0.93 0.63 -0.02 -0.01 0.00
C10 -1.61 -1.59 1.76 0.00 0.00 -0.02
C11 -0.81 -1.72 2.89 0.00 0.00 0.02
C12 0.48 -1.19 2.88 0.02 0.01 -0.02
C13 0.95 -0.54 1.74 0.00 0.00 0.01
H14 0.42 2.49 1.08 -0.04 0.07 0.05
H15 -0.36 4.15 0.76 1.09 -2.21 -1.09
H16 0.99 3.45 -0.32 -0.02 0.09 0.02
H17 -1.43 0.81 -3.23 0.00 0.00 0.00
H18 0.43 -0.98 -3.75 0.00 0.00 -0.01
H19 -0.59 -1.70 -2.53 0.00 0.00 0.00
H20 1.48 -1.70 -1.27 0.00 0.01 0.00
H21 2.08 -0.32 -2.20 0.01 0.00 0.00
H22 1.53 0.90 -0.32 0.01 0.00 0.00
H23 -1.78 -0.82 -0.23 0.00 0.00 0.00
H24 -2.62 -1.99 1.77 0.00 0.00 0.00
H25 -1.18 -2.22 3.77 0.00 -0.01 0.00
H26 1.11 -1.28 3.75 0.00 0.00 0.00
H27 1.95 -0.12 1.73 -0.01 -0.01 0.00